Computed proton affinities of CC(=O)CC(=O)OCO (isolated molecules, 298.15 K, ±0.5 kcal/mol)

ion formed	atom	proton affinity (kcal/mol)
CC(=O)CC(=[OH+])OCO	O	206.9
CC(=[OH+])CC(=O)OCO	O	206.3